Conformers (calculated, gas phase, atoms numbered as in the SMILES, hydrogens last, ±0.1 kcal/mol):

CS[C@H]1CCCC[C@@H]1SC:

conformer: shape | relative energy (kcal/mol)
- 1: C1-S2-C3-C4 -78°; C7-C8-S9-C10 -78°; S2 on C3 equatorial; S9 on C8 equatorial | 0.00
- 2: C1-S2-C3-C4 143°; C7-C8-S9-C10 143°; S2 on C3 equatorial; S9 on C8 equatorial | 0.08
- 3: C1-S2-C3-C4 -59°; C7-C8-S9-C10 144°; S2 on C3 equatorial; S9 on C8 equatorial | 0.38
- 4: C1-S2-C3-C4 73°; C7-C8-S9-C10 143°; S2 on C3 equatorial; S9 on C8 equatorial | 0.53

CS[C@@H]1CCCC[C@@H]1SC:

- 1: C1-S2-C3-C4 -142°; C7-C8-S9-C10 168°; S2 on C3 axial; S9 on C8 equatorial | 0.00
- 2: C1-S2-C3-C4 -78°; C7-C8-S9-C10 79°; S2 on C3 axial; S9 on C8 equatorial | 0.39
- 3: C1-S2-C3-C4 -138°; C7-C8-S9-C10 75°; S2 on C3 axial; S9 on C8 equatorial | 0.41
- 4: C1-S2-C3-C4 -80°; C7-C8-S9-C10 -39°; S2 on C3 axial; S9 on C8 equatorial | 1.24
- 5: C1-S2-C3-C4 89°; C7-C8-S9-C10 178°; S2 on C3 axial; S9 on C8 equatorial | 3.50